Computed conformers of CC(=O)Nc1c[nH]c2cc([N+](=O)[O-])ccc12 (gas phase, atoms numbered as in the SMILES, hydrogens last, ±0.4 kJ/mol)

conformer: shape, energy above the lowest (kJ/mol)
1: C1-C2-N4-C5 177°; C2-N4-C5-C6 3°; C9-C10-N11-O12 -179°, 0.0
2: C1-C2-N4-C5 9°; C2-N4-C5-C6 -108°; C9-C10-N11-O12 0°, 11.6
3: C1-C2-N4-C5 180°; C2-N4-C5-C6 -131°; C9-C10-N11-O12 0°, 12.3
4: C1-C2-N4-C5 177°; C2-N4-C5-C6 -131°; C9-C10-N11-O12 -179°, 12.5
5: C1-C2-N4-C5 -1°; C2-N4-C5-C6 1°; C9-C10-N11-O12 179°, 20.5